**Conformers (calculated, isolated molecules, atoms numbered as in the SMILES, hydrogens last, from a machine-learned potential, ±0.1 kcal/mol)**

NN[C@](O)(F)[C@H]1CC[C@@H](OCc2ccncc2)SC1

| conformer | shape | relative energy (kcal/mol) |
| --- | --- | --- |
| 1 | H20-N1-N2-C3 -153°; N1-N2-C3-O4 49°; N2-C3-O4-H23 -36°; N2-C3-C6-C7 178°; C8-C9-O10-C11 -167° | 0.00 |
| 2 | H20-N1-N2-C3 -32°; N1-N2-C3-O4 49°; N2-C3-O4-H23 -160°; N2-C3-C6-C7 63°; C8-C9-O10-C11 -168°; C3 on C6 equatorial; O10 on C9 axial | 0.71 |
| 3 | H20-N1-N2-C3 27°; N1-N2-C3-O4 -49°; N2-C3-O4-H23 -59°; N2-C3-C6-C7 60°; C8-C9-O10-C11 -170° | 4.78 |
| 4 | H20-N1-N2-C3 88°; N1-N2-C3-O4 48°; N2-C3-O4-H23 -35°; N2-C3-C6-C7 61°; C8-C9-O10-C11 -163° | 5.14 |
| 5 | H20-N1-N2-C3 -90°; N1-N2-C3-O4 61°; N2-C3-O4-H23 -51°; N2-C3-C6-C7 178°; C8-C9-O10-C11 -68° | 6.79 |

NN[C@H](O)[C@H]1CSC[C@H]1OC(=O)n1cnnn1

| conformer | shape | relative energy (kcal/mol) |
| --- | --- | --- |
| 1 | H18-N1-N2-C3 105°; N1-N2-C3-O4 -63°; N2-C3-O4-H22 69°; N2-C3-C5-C6 162°; C8-C9-O10-C11 -175° | 0.00 |
| 2 | H18-N1-N2-C3 -112°; N1-N2-C3-O4 49°; N2-C3-O4-H22 -53°; N2-C3-C5-C6 167°; C8-C9-O10-C11 -179° | 0.30 |
| 3 | H18-N1-N2-C3 35°; N1-N2-C3-O4 -56°; N2-C3-O4-H22 136°; N2-C3-C5-C6 -42°; C8-C9-O10-C11 -81° | 1.66 |
| 4 | H18-N1-N2-C3 85°; N1-N2-C3-O4 -164°; N2-C3-O4-H22 -78°; N2-C3-C5-C6 63°; C8-C9-O10-C11 -76° | 2.18 |
| 5 | H18-N1-N2-C3 -88°; N1-N2-C3-O4 -58°; N2-C3-O4-H22 45°; N2-C3-C5-C6 68°; C8-C9-O10-C11 -77° | 2.50 |

NN[C@H](O)[C@H]1CSC[C@@H]1OC(=O)n1cnnn1

| conformer | shape | relative energy (kcal/mol) |
| --- | --- | --- |
| 1 | H18-N1-N2-C3 161°; N1-N2-C3-O4 47°; N2-C3-O4-H22 -79°; N2-C3-C5-C6 -72°; C8-C9-O10-C11 96° | 0.00 |
| 2 | H18-N1-N2-C3 85°; N1-N2-C3-O4 51°; N2-C3-O4-H22 75°; N2-C3-C5-C6 -167°; C8-C9-O10-C11 162° | 0.59 |
| 3 | H18-N1-N2-C3 -149°; N1-N2-C3-O4 -56°; N2-C3-O4-H22 74°; N2-C3-C5-C6 -171°; C8-C9-O10-C11 163° | 0.70 |
| 4 | H18-N1-N2-C3 -143°; N1-N2-C3-O4 -60°; N2-C3-O4-H22 67°; N2-C3-C5-C6 -66°; C8-C9-O10-C11 147°; hydrogen bond N2-H···O12 2.18 Å | 0.78 |
| 5 | H18-N1-N2-C3 -137°; N1-N2-C3-O4 -62°; N2-C3-O4-H22 67°; N2-C3-C5-C6 171°; C8-C9-O10-C11 151° | 1.43 |

NN[C@H](O)C[C@]1(Cl)CC[C@](C(=O)O)([N+](=O)[O-])NC1

| conformer | shape | relative energy (kcal/mol) |
| --- | --- | --- |
| 1 | H19-N1-N2-C3 -29°; N1-N2-C3-O4 52°; N2-C3-O4-H23 -180°; N2-C3-C5-C6 -71°; C3-C5-C6-Cl7 -58°; C5 on C6 equatorial; Cl7 on C6 axial; C11 on C10 equatorial; N14 on C10 axial | 0.00 |
| 2 | H19-N1-N2-C3 32°; N1-N2-C3-O4 70°; N2-C3-O4-H23 51°; N2-C3-C5-C6 -58°; C3-C5-C6-Cl7 -43°; C5 on C6 equatorial; Cl7 on C6 axial; C11 on C10 equatorial; N14 on C10 axial | 1.51 |
| 3 | H19-N1-N2-C3 -35°; N1-N2-C3-O4 -75°; N2-C3-O4-H23 -47°; N2-C3-C5-C6 -93°; C3-C5-C6-Cl7 -63°; C5 on C6 equatorial; Cl7 on C6 axial; C11 on C10 equatorial; N14 on C10 axial | 1.54 |
| 4 | H19-N1-N2-C3 148°; N1-N2-C3-O4 -172°; N2-C3-O4-H23 50°; N2-C3-C5-C6 -176°; C3-C5-C6-Cl7 -80°; C5 on C6 equatorial; Cl7 on C6 axial; C11 on C10 equatorial; N14 on C10 axial | 3.27 |
| 5 | H19-N1-N2-C3 -86°; N1-N2-C3-O4 -58°; N2-C3-O4-H23 161°; N2-C3-C5-C6 -80°; C3-C5-C6-Cl7 -63°; hydrogen bond O13-H···N17 1.93 Å | 4.18 |

NN[C@H](O)Cc1nc(C(=O)Cc2ccncn2)no1

| conformer | shape | relative energy (kcal/mol) |
| --- | --- | --- |
| 1 | H20-N1-N2-C3 -150°; N1-N2-C3-O4 -167°; N2-C3-O4-H24 -67°; N2-C3-C5-C6 54°; C3-C5-C6-N7 57°; hydrogen bond O4-H···N7 2.19 Å | 0.00 |
| 2 | H20-N1-N2-C3 -96°; N1-N2-C3-O4 -59°; N2-C3-O4-H24 45°; N2-C3-C5-C6 -64°; C3-C5-C6-N7 3°; hydrogen bond N2-H···N7 2.25 Å | 0.78 |
| 3 | H20-N1-N2-C3 -29°; N1-N2-C3-O4 50°; N2-C3-O4-H24 180°; N2-C3-C5-C6 -177°; C3-C5-C6-N7 -23°; hydrogen bond O4-H···N7 2.08 Å | 1.10 |
| 4 | H20-N1-N2-C3 78°; N1-N2-C3-O4 -67°; N2-C3-O4-H24 174°; N2-C3-C5-C6 -178°; C3-C5-C6-N7 -17°; hydrogen bond O4-H···N7 2.13 Å | 1.25 |
| 5 | H20-N1-N2-C3 96°; N1-N2-C3-O4 68°; N2-C3-O4-H24 -44°; N2-C3-C5-C6 -54°; C3-C5-C6-N7 60° | 2.10 |

NN[C@H](O)c1nnnc2cccnc12

| conformer | shape | relative energy (kcal/mol) |
| --- | --- | --- |
| 1 | H15-N1-N2-C3 30°; N1-N2-C3-O4 -55°; N2-C3-O4-H19 -81°; N2-C3-C5-N6 86°; hydrogen bond O4-H···N6 2.21 Å | 0.00 |
| 2 | H15-N1-N2-C3 85°; N1-N2-C3-O4 47°; N2-C3-O4-H19 -103°; N2-C3-C5-N6 102°; hydrogen bond O4-H···N6 2.04 Å | 0.62 |
| 3 | H15-N1-N2-C3 157°; N1-N2-C3-O4 60°; N2-C3-O4-H19 -85°; N2-C3-C5-N6 -83°; hydrogen bond O4-H···N13 1.90 Å | 1.62 |
| 4 | H15-N1-N2-C3 -37°; N1-N2-C3-O4 -67°; N2-C3-O4-H19 -67°; N2-C3-C5-N6 -94°; hydrogen bond O4-H···N13 2.01 Å | 1.81 |
| 5 | H15-N1-N2-C3 -81°; N1-N2-C3-O4 65°; N2-C3-O4-H19 -106°; N2-C3-C5-N6 106°; hydrogen bond O4-H···N6 2.04 Å | 2.22 |